Enthalpies of isomers of C17H23NO2 (computed, gas phase, 298.15 K, machine-learned potential, ±0.013 eV)

isomer	relative enthalpy (eV)
O=C(NCOc1ccccc1)[C@@H]1CC[C@H]2CCC[C@H]2C1	0.072
O=C(NCOc1ccccc1)[C@@H]1CC[C@@H]2CCC[C@@H]2C1	0.063
O=C(NCOc1ccccc1)[C@@H]1CC[C@H]2CCC[C@@H]2C1	0.048
O=C(NCOc1ccccc1)[C@@H]1CC[C@@H]2CCC[C@H]2C1	0.000